Calculated torsional energies of 1-propanol, CCCO (gas phase, the rest relaxed at each angle, atoms numbered as in the SMILES, hydrogens last, ±0.1 kcal/mol):

C1-C2-C3-O4 angle (degrees)	relative energy (kcal/mol)
0	4.9
30	2.3
60	0.0
90	1.5
120	3.6
150	1.5
180	0.0
210	1.5
240	3.6
270	1.5
300	0.0
330	2.3